Conformers of CN(C)C(O)(O)COC(F)(F)F, calculated (gas phase, atoms numbered as in the SMILES, hydrogens last, ±0.1 kcal/mol):

conformer,shape,energy above the lowest (kcal/mol)
1,C1-N2-C4-O5 -63°; N2-C4-O5-H19 -56°; N2-C4-O6-H20 -175°; N2-C4-C7-O8 168°; C4-C7-O8-C9 175°,0.00
2,C1-N2-C4-O5 54°; N2-C4-O5-H19 -93°; N2-C4-O6-H20 -44°; N2-C4-C7-O8 54°; C4-C7-O8-C9 -179°,0.30
3,C1-N2-C4-O5 -69°; N2-C4-O5-H19 -43°; N2-C4-O6-H20 167°; N2-C4-C7-O8 60°; C4-C7-O8-C9 -169°,1.07
4,C1-N2-C4-O5 66°; N2-C4-O5-H19 -77°; N2-C4-O6-H20 -169°; N2-C4-C7-O8 164°; C4-C7-O8-C9 -179°; hydrogen bond O6-H···O8 2.13 Å,1.15
5,C1-N2-C4-O5 -60°; N2-C4-O5-H19 -41°; N2-C4-O6-H20 45°; N2-C4-C7-O8 59°; C4-C7-O8-C9 178°,1.31